**Conformers, calculated (isolated molecules, atoms numbered as in the SMILES, hydrogens last, ±0.004 eV)**

**CC[C@H](O)/C(=N\O/C=C\c1ccc(SC)cc1)c1nnn[nH]1**

conformer: shape | relative energy (eV)
1: C1-C2-C3-O4 -61°; C2-C3-O4-H29 -69°; C2-C3-C5-N6 -87°; C5-N6-O7-C8 -177°; N6-O7-C8-C9 -175°; hydrogen bond O4-H···N19 2.04 Å | 0.000
2: C1-C2-C3-O4 -177°; C2-C3-O4-H29 -63°; C2-C3-C5-N6 -104°; C5-N6-O7-C8 171°; N6-O7-C8-C9 -24°; hydrogen bond O4-H···N19 2.11 Å | 0.070
3: C1-C2-C3-O4 -175°; C2-C3-O4-H29 -62°; C2-C3-C5-N6 -100°; C5-N6-O7-C8 -178°; N6-O7-C8-C9 178°; hydrogen bond O4-H···N19 2.11 Å | 0.073
4: C1-C2-C3-O4 -61°; C2-C3-O4-H29 -66°; C2-C3-C5-N6 -91°; C5-N6-O7-C8 -168°; N6-O7-C8-C9 23°; hydrogen bond O4-H···N19 2.11 Å | 0.076
5: C1-C2-C3-O4 65°; C2-C3-O4-H29 -76°; C2-C3-C5-N6 -82°; C5-N6-O7-C8 -160°; N6-O7-C8-C9 30°; hydrogen bond O4-H···N19 2.04 Å | 0.100

**CC[C@H](O)[C@@H](C)c1ncc(C)c(O)n1**

1: C1-C2-C3-O4 -63°; C2-C3-O4-H21 -179°; C2-C3-C5-C6 67°; C3-C5-C7-N8 -34°; C10-C12-O13-H30 180°; hydrogen bond O4-H···N8 2.00 Å | 0.000
2: C1-C2-C3-O4 -63°; C2-C3-O4-H21 -176°; C2-C3-C5-C6 67°; C3-C5-C7-N8 -41°; C10-C12-O13-H30 180°; hydrogen bond O4-H···N8 2.00 Å | 0.002
3: C1-C2-C3-O4 -177°; C2-C3-O4-H21 -175°; C2-C3-C5-C6 65°; C3-C5-C7-N8 -40°; C10-C12-O13-H30 -180°; hydrogen bond O4-H···N8 1.97 Å | 0.021
4: C1-C2-C3-O4 -61°; C2-C3-O4-H21 -84°; C2-C3-C5-C6 -73°; C3-C5-C7-N8 58°; C10-C12-O13-H30 -180°; hydrogen bond O4-H···N8 2.00 Å | 0.042
5: C1-C2-C3-O4 -63°; C2-C3-O4-H21 -84°; C2-C3-C5-C6 -74°; C3-C5-C7-N8 -119°; C10-C12-O13-H30 -179°; hydrogen bond O4-H···N14 2.04 Å | 0.076

**CC[C@H](O)[C@H]1CC[C@H]2SCC[C@]21N[C@H]1CCC[C@@H](C)N1**

1: C1-C2-C3-O4 -63°; C2-C3-O4-H27 -172°; C2-C3-C5-C6 -47°; C11-C12-N13-C14 175°; C12-N13-C14-C15 151°; hydrogen bond O4-H···N20 1.88 Å | 0.000
2: C1-C2-C3-O4 -68°; C2-C3-O4-H27 157°; C2-C3-C5-C6 160°; C11-C12-N13-C14 91°; C12-N13-C14-C15 175°; N13 on C14 equatorial; C19 on C18 equatorial | 0.155
3: C1-C2-C3-O4 -63°; C2-C3-O4-H27 163°; C2-C3-C5-C6 78°; C11-C12-N13-C14 171°; C12-N13-C14-C15 156° | 0.175
4: C1-C2-C3-O4 -142°; C2-C3-O4-H27 179°; C2-C3-C5-C6 168°; C11-C12-N13-C14 -48°; C12-N13-C14-C15 -64°; N13 on C14 equatorial; C19 on C18 equatorial | 0.195
5: C1-C2-C3-O4 -58°; C2-C3-O4-H27 -57°; C2-C3-C5-C6 75°; C11-C12-N13-C14 70°; C12-N13-C14-C15 168° | 0.251

**CC[C@H](O)[C@H]1CC[C@@H]2SCC[C@]21N[C@H]1CCC[C@H](C)N1**

1: C1-C2-C3-O4 -65°; C2-C3-O4-H27 -58°; C2-C3-C5-C6 165°; C11-C12-N13-C14 67°; C12-N13-C14-C15 141°; N13 on C14 axial; C19 on C18 equatorial | 0.000
2: C1-C2-C3-O4 -60°; C2-C3-O4-H27 58°; C2-C3-C5-C6 68°; C11-C12-N13-C14 57°; C12-N13-C14-C15 155° | 0.053
3: C1-C2-C3-O4 -60°; C2-C3-O4-H27 55°; C2-C3-C5-C6 68°; C11-C12-N13-C14 58°; C12-N13-C14-C15 143° | 0.078
4: C1-C2-C3-O4 -60°; C2-C3-O4-H27 55°; C2-C3-C5-C6 68°; C11-C12-N13-C14 42°; C12-N13-C14-C15 70° | 0.128
5: C1-C2-C3-O4 60°; C2-C3-O4-H27 -70°; C2-C3-C5-C6 167°; C11-C12-N13-C14 58°; C12-N13-C14-C15 154° | 0.137

**CC[C@H](O)[C@@H]1CC[C@@H]2SCC[C@]12N[C@@H]1CCC[C@H](C)N1**

1: C1-C2-C3-O4 64°; C2-C3-O4-H27 56°; C2-C3-C5-C6 -58°; C11-C12-N13-C14 150°; C12-N13-C14-C15 -179°; N13 on C14 equatorial; C19 on C18 equatorial; hydrogen bond N13-H···O4 2.15 Å | 0.000
2: C1-C2-C3-O4 -59°; C2-C3-O4-H27 -160°; C2-C3-C5-C6 -61°; C11-C12-N13-C14 153°; C12-N13-C14-C15 -169°; hydrogen bond O4-H···N13 1.93 Å | 0.110
3: C1-C2-C3-O4 -58°; C2-C3-O4-H27 -87°; C2-C3-C5-C6 -63°; C11-C12-N13-C14 -172°; C12-N13-C14-C15 -147°; hydrogen bond O4-H···N20 1.91 Å | 0.124
4: C1-C2-C3-O4 -150°; C2-C3-O4-H27 -150°; C2-C3-C5-C6 -59°; C11-C12-N13-C14 63°; C12-N13-C14-C15 -99°; hydrogen bond O4-H···N13 1.94 Å | 0.201
5: C1-C2-C3-O4 65°; C2-C3-O4-H27 54°; C2-C3-C5-C6 -59°; C11-C12-N13-C14 63°; C12-N13-C14-C15 -98°; N13 on C14 equatorial; C19 on C18 equatorial | 0.252

**CC[C@H](O)[C@H]1CNCO1**

1: C1-C2-C3-O4 -64°; C2-C3-O4-H16 -177°; C2-C3-C5-C6 59° | 0.000
2: C1-C2-C3-O4 -177°; C2-C3-O4-H16 -176°; C2-C3-C5-C6 57° | 0.025
3: C1-C2-C3-O4 -64°; C2-C3-O4-H16 53°; C2-C3-C5-C6 -174° | 0.065
4: C1-C2-C3-O4 -64°; C2-C3-O4-H16 57°; C2-C3-C5-C6 -179° | 0.073
5: C1-C2-C3-O4 52°; C2-C3-O4-H16 178°; C2-C3-C5-C6 67° | 0.086